# Calculated conformers (isolated molecules, atoms numbered as in the SMILES, hydrogens last, ±0.1 kcal/mol)

## COCBCc1ccc(Cl)cc1

conformer: shape | ΔE (kcal/mol)
1: C1-O2-C3-B4 180°; O2-C3-B4-C5 -6°; C3-B4-C5-C6 -91°; B4-C5-C6-C7 -89° | 0.00
2: C1-O2-C3-B4 -81°; O2-C3-B4-C5 -10°; C3-B4-C5-C6 -90°; B4-C5-C6-C7 84° | 1.83
3: C1-O2-C3-B4 180°; O2-C3-B4-C5 180°; C3-B4-C5-C6 0°; B4-C5-C6-C7 -89° | 2.02
4: C1-O2-C3-B4 178°; O2-C3-B4-C5 170°; C3-B4-C5-C6 -99°; B4-C5-C6-C7 -84° | 2.53

## COc1ccc([C@@H]2C=C[C@@H](Br)C=C2)cc1

1: C1-O2-C3-C4 0°; C5-C6-C7-C8 -118° | 0.00
2: C1-O2-C3-C4 -180°; C5-C6-C7-C8 70° | 0.04
3: C1-O2-C3-C4 179°; C5-C6-C7-C8 -118° | 0.12

## C/C(=C/CO)CCl

1: C2-C3-C4-O5 -111°; C3-C4-O5-H14 57°; C1-C2-C6-Cl7 -78° | 0.00
2: C2-C3-C4-O5 69°; C3-C4-O5-H14 53°; C1-C2-C6-Cl7 -69° | 0.55
3: C2-C3-C4-O5 -119°; C3-C4-O5-H14 -167°; C1-C2-C6-Cl7 78° | 0.94
4: C2-C3-C4-O5 7°; C3-C4-O5-H14 -175°; C1-C2-C6-Cl7 -70° | 2.14

## C/C(=C\CO)CCl

1: C2-C3-C4-O5 120°; C3-C4-O5-H14 -56°; C1-C2-C6-Cl7 -66° | 0.00
2: C2-C3-C4-O5 -120°; C3-C4-O5-H14 57°; C1-C2-C6-Cl7 -65° | 0.15
3: C2-C3-C4-O5 -68°; C3-C4-O5-H14 -48°; C1-C2-C6-Cl7 66° | 0.90
4: C2-C3-C4-O5 -131°; C3-C4-O5-H14 -171°; C1-C2-C6-Cl7 -66° | 0.92
5: C2-C3-C4-O5 -107°; C3-C4-O5-H14 -57°; C1-C2-C6-Cl7 -65° | 1.18

## C=C[C@H](CC#N)O/C=C/C=O

1: C1-C2-C3-C4 121°; C2-C3-C4-C5 65°; C2-C3-O7-C8 -158°; C3-O7-C8-C9 0°; C8-C9-C10-O11 179° | 0.00
2: C1-C2-C3-C4 -116°; C2-C3-C4-C5 65°; C2-C3-O7-C8 -68°; C3-O7-C8-C9 178°; C8-C9-C10-O11 -180° | 0.17
3: C1-C2-C3-C4 -120°; C2-C3-C4-C5 176°; C2-C3-O7-C8 -71°; C3-O7-C8-C9 179°; C8-C9-C10-O11 180° | 0.67
4: C1-C2-C3-C4 -10°; C2-C3-C4-C5 178°; C2-C3-O7-C8 -81°; C3-O7-C8-C9 2°; C8-C9-C10-O11 -179° | 0.88
5: C1-C2-C3-C4 -104°; C2-C3-C4-C5 66°; C2-C3-O7-C8 -76°; C3-O7-C8-C9 1°; C8-C9-C10-O11 1° | 0.94

## C=C[C@H](CC#N)O/C=C\C=O

1: C1-C2-C3-C4 -116°; C2-C3-C4-C5 65°; C2-C3-O7-C8 -67°; C3-O7-C8-C9 -178°; C8-C9-C10-O11 180° | 0.00
2: C1-C2-C3-C4 -119°; C2-C3-C4-C5 -56°; C2-C3-O7-C8 -68°; C3-O7-C8-C9 176°; C8-C9-C10-O11 179° | 0.31
3: C1-C2-C3-C4 -119°; C2-C3-C4-C5 177°; C2-C3-O7-C8 -71°; C3-O7-C8-C9 -179°; C8-C9-C10-O11 -178° | 0.44
4: C1-C2-C3-C4 -114°; C2-C3-C4-C5 -57°; C2-C3-O7-C8 -161°; C3-O7-C8-C9 -159°; C8-C9-C10-O11 -179° | 1.60
5: C1-C2-C3-C4 -4°; C2-C3-C4-C5 69°; C2-C3-O7-C8 58°; C3-O7-C8-C9 167°; C8-C9-C10-O11 180° | 2.00